Computed positions (Å) and forces (kcal/mol/Å, ±0.2), distorted molecules. Atoms in the order of the SMILES, hydrogens last

**CS(=O)(=O)COC(=O)/C=C/c1ccccc1**

Energy above the relaxed shape: 240.9 kcal/mol

atom x y z Fx Fy Fz
C1 -1.469 0.494 3.943 -41.7 118.1 -87.0
S2 -2.149 2.235 3.372 -565.5 -562.9 109.8
O3 -1.221 3.020 3.290 487.1 457.4 -22.4
O4 -3.492 2.207 4.181 104.0 41.3 -67.0
C5 -2.663 1.865 1.650 -152.0 -17.2 143.1
O6 -1.737 1.610 0.829 78.5 44.8 -67.6
C7 -1.384 0.417 0.524 -11.6 -205.8 -26.0
O8 -1.832 -0.795 0.953 33.4 159.2 -28.4
C9 -0.409 0.458 -0.575 75.7 -90.6 11.1
C10 0.282 -0.788 -0.965 -131.1 74.2 57.0
C11 1.392 -0.872 -1.770 -42.3 -192.2 -1.1
C12 2.132 0.057 -2.250 25.0 71.4 -18.3
C13 3.069 -0.251 -3.106 176.1 26.2 -122.8
C14 3.383 -1.636 -3.608 70.1 189.4 -22.8
C15 2.556 -2.495 -3.162 -10.8 -158.1 -45.2
C16 1.632 -2.200 -2.309 -161.5 -16.5 141.8
H17 -0.624 0.406 3.424 71.2 -22.8 -60.9
H18 -1.186 0.530 4.856 33.6 19.0 149.2
H19 -2.182 -0.180 3.831 -68.9 -66.9 -23.9
H20 -3.446 1.059 1.703 19.8 10.6 4.9
H21 -3.271 2.752 1.642 2.3 23.8 -40.7
H22 0.202 1.342 -0.618 -6.5 13.4 -10.1
H23 -0.306 -1.718 -0.753 18.5 22.0 0.8
H24 1.717 0.972 -2.129 0.2 78.4 11.6
H25 3.909 0.814 -3.553 -64.8 -81.3 28.6
H26 4.121 -1.803 -4.389 -2.1 3.4 9.3
H27 2.571 -3.499 -3.592 1.2 1.3 7.5
H28 0.798 -3.089 -1.899 62.1 60.5 -30.8

**CC#CCSSCc1ccccc1**

Energy above the relaxed shape: 16.0 kcal/mol

atom x y z Fx Fy Fz
C1 -1.343 -4.398 -1.168 -0.2 -0.1 0.3
C2 -1.018 -3.248 -0.331 -0.1 -0.6 -0.4
C3 -0.730 -2.301 0.358 0.1 0.9 0.4
C4 -0.434 -1.134 1.174 -0.2 -0.6 0.1
S5 -1.994 -0.191 1.396 0.1 -0.1 -0.1
S6 -1.397 1.379 2.530 0.0 0.1 0.1
C7 -0.924 2.639 1.286 -0.5 0.1 -0.3
C8 0.152 2.161 0.365 -0.6 0.3 0.8
C9 -0.173 1.678 -0.901 10.2 -1.5 1.5
C10 0.809 1.133 -1.723 54.1 -14.9 -11.2
C11 2.219 1.025 -1.365 -185.4 103.3 153.8
C12 2.464 1.574 -0.031 16.9 -24.5 -48.1
C13 1.481 2.110 0.790 -0.7 -4.5 -10.0
H14 -0.521 -4.624 -1.845 0.1 -0.1 0.0
H15 -2.230 -4.197 -1.766 0.0 0.0 0.0
H16 -1.537 -5.279 -0.559 0.1 0.3 -0.1
H17 0.297 -0.492 0.688 0.1 0.1 0.0
H18 -0.070 -1.418 2.160 0.0 0.1 -0.2
H19 -1.819 2.927 0.739 0.2 -0.1 0.0
H20 -0.596 3.484 1.891 0.3 0.1 0.0
H21 -1.203 1.709 -1.232 1.3 -0.6 -1.1
H22 0.542 0.749 -2.697 -5.6 0.6 -1.0
H23 2.890 0.649 -1.923 107.3 -60.0 -89.4
H24 3.488 1.538 0.309 1.2 2.3 5.4
H25 1.740 2.475 1.776 1.3 -0.5 -0.6

**C[Si](C)(C)C[C@@H](Cl)C(=O)O**

Energy above the relaxed shape: 26.9 kcal/mol

atom x y z Fx Fy Fz
C1 0.727 -0.686 -2.503 4.7 59.0 9.9
Si2 0.355 0.142 -0.843 -22.5 31.5 -18.5
C3 1.884 0.480 0.183 7.8 -44.4 -9.9
C4 -0.620 1.819 -1.182 58.3 -59.5 67.9
C5 -0.865 -0.998 0.009 42.3 -38.3 54.5
C6 -1.552 -0.475 1.325 54.5 32.7 -64.5
Cl7 -2.640 -1.563 1.944 -50.1 -50.5 28.7
C8 -0.524 -0.082 2.354 -59.3 53.3 -24.0
O9 -0.453 1.058 2.733 13.9 14.0 6.9
O10 0.141 -1.063 2.789 77.2 -51.0 56.9
H11 -0.199 -0.775 -3.031 -13.9 -14.8 -5.1
H12 1.307 0.026 -3.132 1.4 -15.2 11.1
H13 1.242 -1.583 -2.308 12.5 -28.4 -7.7
H14 2.590 1.003 -0.459 3.0 2.9 2.4
H15 2.351 -0.564 0.407 -15.3 43.9 2.1
H16 1.649 1.089 1.056 5.8 -6.8 2.9
H17 -0.834 2.197 -0.197 -4.7 11.4 6.1
H18 0.005 2.442 -1.709 26.3 37.9 -28.2
H19 -1.466 1.564 -1.671 -64.4 -11.4 -39.1
H20 -0.295 -1.993 0.283 -21.0 40.1 -7.9
H21 -1.595 -1.336 -0.673 -25.4 -2.6 -18.9
H22 -2.067 0.433 1.060 -4.8 6.9 2.5
H23 0.782 -0.742 3.496 -26.2 -10.8 -28.1

**COCN(CO)C(=O)O**

Energy above the relaxed shape: 10.5 kcal/mol

atom x y z Fx Fy Fz
C1 -0.881 -1.995 0.950 -70.7 3.0 5.6
O2 -0.387 -1.950 -0.336 16.1 16.8 -25.2
C3 -0.548 -0.665 -0.906 -2.3 -3.7 -8.2
N4 0.271 0.319 -0.229 -35.3 35.8 10.4
C5 1.697 0.406 -0.496 -7.1 -3.9 22.2
O6 2.076 1.339 -1.430 -4.4 26.8 -10.8
C7 -0.298 1.422 0.402 111.1 38.4 5.6
O8 0.439 2.401 0.780 -55.7 -63.5 -24.9
O9 -1.583 1.375 0.605 -15.3 -46.9 -22.1
H10 -0.455 -1.307 1.662 12.0 6.3 1.7
H11 -2.007 -1.755 0.893 30.8 -5.6 8.1
H12 -0.813 -3.005 1.299 6.4 -11.2 5.7
H13 -1.613 -0.340 -0.897 16.6 -5.8 5.0
H14 -0.224 -0.738 -1.952 -0.1 -3.2 7.5
H15 2.183 0.590 0.454 2.0 1.1 5.4
H16 1.973 -0.564 -0.841 7.3 -14.5 -9.1
H17 1.894 2.223 -1.053 2.9 -16.6 -3.7
H18 -1.792 2.148 1.065 -14.3 46.8 26.8